# Tautomeric equilibria (computed, isolated molecules, 298.15 K, machine-learned potential, ±0.6 kcal/mol)

tautomer A	tautomer B	ΔH (A to B) (kcal/mol)	ΔG (A to B) (kcal/mol)
CNC(=O)OCCN	CN=C(O)OCCN	19.2	19.4
CC(=O)Nc1ccc(N)c2nn[nH]c12	C=C(O)Nc1ccc(N)c2[nH]nnc12	29.2	29.2
CC(=O)Nc1ccc(N)c2nn[nH]c12	CC(=O)N=c1ccc(N)c2[nH][nH]nc1-2	54.7	54.2
CC(=O)Nc1ccc(N)c2nn[nH]c12	C=C(O)Nc1ccc(N)c2n[nH]nc12	28.2	28.3
CC(=O)Nc1ccc(N)c2nn[nH]c12	C=C(O)Nc1ccc(N)c2nn[nH]c12	25.8	26.2